**Calculated geometry of O=C(Cc1cc[nH]c1)[C@]12CCN[C@H]1C[C@H]1CCCC[C@@H]12, C17H24N2O (isolated molecules, Å, at the energy minimum)**

Rotational constants (GHz): 0.429, 0.355, 0.286

44
C17H24N2O
O -2.7639 -0.7713 0.8121
C -2.0472 -0.5602 -0.1455
C -1.9627 -1.5898 -1.2601
C -0.6365 -2.2933 -1.2267
C 0.3748 -2.2980 -2.2281
C 1.4356 -3.0261 -1.7470
N 1.1047 -3.4613 -0.4935
C -0.1505 -3.0257 -0.1667
C -1.2539 0.7422 -0.2012
C -2.2571 1.9115 -0.0470
C -1.6627 2.9977 -0.9280
N -1.2095 2.2220 -2.0810
C -0.5013 1.0609 -1.5339
C 0.9789 1.2733 -1.1528
C 1.1479 0.4744 0.1298
C 2.3672 0.7536 0.9894
C 2.2619 -0.0289 2.2989
C 0.9593 0.2772 3.0376
C -0.2703 0.0139 2.1665
C -0.1396 0.8077 0.8784
H -2.7834 -2.2864 -1.0987
H -2.1061 -1.1100 -2.2282
H 0.3235 -1.8235 -3.1937
H 2.3822 -3.2736 -2.1922
H 1.6883 -4.0259 0.0933
H -0.6005 -3.2642 0.7811
H -3.2361 1.6296 -0.4330
H -2.3726 2.2012 0.9959
H -2.3920 3.7469 -1.2309
H -0.8444 3.5093 -0.4019
H -0.6139 2.7604 -2.6965
H -0.5646 0.2426 -2.2461
H 1.6542 0.9669 -1.9524
H 1.1578 2.3338 -0.9452
H 1.1331 -0.5931 -0.1195
H 2.4169 1.8265 1.2061
H 3.2851 0.4902 0.4593
H 3.1170 0.1872 2.9415
H 2.2984 -1.0994 2.0709
H 0.9015 -0.3147 3.9526
H 0.9621 1.3285 3.3426
H -0.3301 -1.0527 1.9362
H -1.1866 0.2718 2.6977
H -0.0646 1.8690 1.1599